Heats of reaction (calculated, gas phase, 298.15 K, from a machine-learned potential, ±0.7 kcal/mol)

reaction,type,reaction enthalpy (kcal/mol),ΔG (kcal/mol)
CSc1cnc(Cl)nc1 + O[N+](=O)[O-] (nitric acid) ⇌ CSc1cnc(Cl)nc1[N+](=O)[O-] + O (water),nitration of the aromatic ring with nitric acid,-23.1,-22.0
CSc1cnc(F)nc1 + ClCl (chlorine) ⇌ CSc1cnc(F)nc1Cl + Cl (hydrogen chloride),chlorination of the aromatic ring,-30.0,-29.3
CSc1cnc(NC(C)=O)nc1 + O[N+](=O)[O-] (nitric acid) ⇌ CSc1cnc(NC(C)=O)nc1[N+](=O)[O-] + O (water),nitration of the aromatic ring with nitric acid,-25.6,-24.3
CSc1cnc(O)nc1 + O[N+](=O)[O-] (nitric acid) ⇌ CSc1cnc(O)nc1[N+](=O)[O-] + O (water),nitration of the aromatic ring with nitric acid,-24.6,-23.1
CSc1cnc(S(C)(=O)=O)nc1 + ClCl (chlorine) ⇌ CS(=O)(=O)c1ncc(SCCl)cn1 + Cl (hydrogen chloride),chlorination of a saturated carbon,-25.6,-24.9
CSc1cnc([N+](=O)[O-])nc1 + O[N+](=O)[O-] (nitric acid) ⇌ CSc1cnc([N+](=O)[O-])nc1[N+](=O)[O-] + O (water),nitration of the aromatic ring with nitric acid,-20.2,-19.1
CSc1cncnc1 + O[N+](=O)[O-] (nitric acid) ⇌ CSc1cncnc1[N+](=O)[O-] + O (water),nitration of the aromatic ring with nitric acid,-24.3,-23.2
CSc1ncc(Br)cn1 + ClCl (chlorine) ⇌ CSc1ncc(Br)c(Cl)n1 + Cl (hydrogen chloride),chlorination of the aromatic ring,-29.3,-28.7